Conformers of COS(=O)(=O)OCBr, computed (gas phase, atoms numbered as in the SMILES, hydrogens last, ±0.1 kcal/mol)

conformer,shape,relative energy (kcal/mol)
1,C1-O2-S3-O4 -178°; O2-S3-O6-C7 80°; S3-O6-C7-Br8 -89°,0.00
2,C1-O2-S3-O4 -175°; O2-S3-O6-C7 -171°; S3-O6-C7-Br8 170°,3.39
3,C1-O2-S3-O4 -63°; O2-S3-O6-C7 74°; S3-O6-C7-Br8 -173°,4.01
4,C1-O2-S3-O4 67°; O2-S3-O6-C7 -180°; S3-O6-C7-Br8 179°,5.92